## Computed conformers (isolated molecules, atoms numbered as in the SMILES, hydrogens last, ±0.004 eV)

### CC(C)(CC[C@H](O)/C=N\O)c1cnncn1

{"conformer": "1", "shape": "C1-C2-C4-C5 -176°; C2-C4-C5-C6 -145°; C4-C5-C6-O7 63°; C5-C6-O7-H28 -1°; C5-C6-C8-N9 -74°; hydrogen bond O7-H···N16 2.03 Å", "delta_e_ev": 0.000}
{"conformer": "2", "shape": "C1-C2-C4-C5 -179°; C2-C4-C5-C6 -176°; C4-C5-C6-O7 -60°; C5-C6-O7-H28 -179°; C5-C6-C8-N9 -180°; hydrogen bond O7-H···O10 2.08 Å", "delta_e_ev": 0.026}
{"conformer": "3", "shape": "C1-C2-C4-C5 -167°; C2-C4-C5-C6 -66°; C4-C5-C6-O7 70°; C5-C6-O7-H28 -178°; C5-C6-C8-N9 178°; hydrogen bond O7-H···O10 1.99 Å", "delta_e_ev": 0.029}
{"conformer": "4", "shape": "C1-C2-C4-C5 47°; C2-C4-C5-C6 62°; C4-C5-C6-O7 -176°; C5-C6-O7-H28 176°; C5-C6-C8-N9 -157°", "delta_e_ev": 0.035}
{"conformer": "5", "shape": "C1-C2-C4-C5 180°; C2-C4-C5-C6 168°; C4-C5-C6-O7 -58°; C5-C6-O7-H28 -73°; C5-C6-C8-N9 75°; hydrogen bond O7-H···O10 1.99 Å", "delta_e_ev": 0.054}

### CC(C)(CC[C@]12NCO[C@H]1C[C@H]1CCCCC[C@H]1N2)c1nnn[nH]1

{"conformer": "1", "shape": "C1-C2-C4-C5 -54°; C2-C4-C5-C6 -140°; C4-C5-C6-N7 -43°; C1-C2-C20-N21 -49°; hydrogen bond N24-H···N19 1.89 Å", "delta_e_ev": 0.000}
{"conformer": "2", "shape": "C1-C2-C4-C5 160°; C2-C4-C5-C6 74°; C4-C5-C6-N7 -84°; C1-C2-C20-N21 -8°; C5 on C6 axial; N7 on C6 equatorial; O9 on C10 axial; C13 on C12 axial; C17 on C18 equatorial; hydrogen bond N24-H···N7 1.92 Å", "delta_e_ev": 0.159}
{"conformer": "3", "shape": "C1-C2-C4-C5 178°; C2-C4-C5-C6 -170°; C4-C5-C6-N7 -69°; C1-C2-C20-N21 -76°; C5 on C6 axial; N7 on C6 equatorial; O9 on C10 axial; C13 on C12 axial; C17 on C18 equatorial", "delta_e_ev": 0.193}
{"conformer": "4", "shape": "C1-C2-C4-C5 -79°; C2-C4-C5-C6 72°; C4-C5-C6-N7 -85°; C1-C2-C20-N21 -130°; hydrogen bond N24-H···N7 1.89 Å", "delta_e_ev": 0.254}
{"conformer": "5", "shape": "C1-C2-C4-C5 -59°; C2-C4-C5-C6 180°; C4-C5-C6-N7 -63°; C1-C2-C20-N21 52°; C5 on C6 axial; N7 on C6 equatorial; O9 on C10 axial; C13 on C12 axial; C17 on C18 equatorial", "delta_e_ev": 0.270}

### CC(C)(CC[C@]12NCO[C@H]1C[C@H]1CCCCC[C@@H]1N2)c1nnn[nH]1

{"conformer": "1", "shape": "C1-C2-C4-C5 -59°; C2-C4-C5-C6 -140°; C4-C5-C6-N7 -73°; C1-C2-C20-N21 -55°; hydrogen bond N24-H···N19 1.90 Å", "delta_e_ev": 0.000}
{"conformer": "2", "shape": "C1-C2-C4-C5 176°; C2-C4-C5-C6 142°; C4-C5-C6-N7 167°; C1-C2-C20-N21 -73°; hydrogen bond N24-H···N19 1.97 Å", "delta_e_ev": 0.023}
{"conformer": "3", "shape": "C1-C2-C4-C5 159°; C2-C4-C5-C6 75°; C4-C5-C6-N7 -78°; C1-C2-C20-N21 -55°; hydrogen bond N24-H···N19 1.87 Å", "delta_e_ev": 0.169}
{"conformer": "4", "shape": "C1-C2-C4-C5 175°; C2-C4-C5-C6 174°; C4-C5-C6-N7 178°; C1-C2-C20-N21 -58°; C5 on C6 equatorial; N7 on C6 axial; O9 on C10 equatorial; C13 on C12 equatorial; C17 on C18 equatorial", "delta_e_ev": 0.181}
{"conformer": "5", "shape": "C1-C2-C4-C5 172°; C2-C4-C5-C6 168°; C4-C5-C6-N7 -68°; C1-C2-C20-N21 -50°; C5 on C6 equatorial; N7 on C6 axial; O9 on C10 equatorial; C13 on C12 equatorial; C17 on C18 equatorial", "delta_e_ev": 0.189}

### CC(C)(CC[C@]12NCO[C@H]1C[C@@H]1CCCCC[C@H]1N2)c1nnn[nH]1

{"conformer": "1", "shape": "C1-C2-C4-C5 -79°; C2-C4-C5-C6 71°; C4-C5-C6-N7 -86°; C1-C2-C20-N21 -130°; hydrogen bond N24-H···N7 1.88 Å", "delta_e_ev": 0.000}
{"conformer": "2", "shape": "C1-C2-C4-C5 159°; C2-C4-C5-C6 78°; C4-C5-C6-N7 35°; C1-C2-C20-N21 -65°; C5 on C6 axial; N7 on C6 equatorial; O9 on C10 axial; C13 on C12 equatorial; C17 on C18 equatorial; hydrogen bond N24-H···N7 1.88 Å", "delta_e_ev": 0.171}
{"conformer": "3", "shape": "C1-C2-C4-C5 43°; C2-C4-C5-C6 70°; C4-C5-C6-N7 -94°; C1-C2-C20-N21 154°; hydrogen bond N24-H···N7 2.16 Å", "delta_e_ev": 0.202}
{"conformer": "4", "shape": "C1-C2-C4-C5 -178°; C2-C4-C5-C6 153°; C4-C5-C6-N7 71°; C1-C2-C20-N21 80°", "delta_e_ev": 0.206}
{"conformer": "5", "shape": "C1-C2-C4-C5 58°; C2-C4-C5-C6 165°; C4-C5-C6-N7 -62°; C1-C2-C20-N21 -1°", "delta_e_ev": 0.247}

### CC(C)(CC[C@]12NCO[C@H]1C[C@@H]1CCCCC[C@@H]1N2)c1nnn[nH]1

{"conformer": "1", "shape": "C1-C2-C4-C5 42°; C2-C4-C5-C6 74°; C4-C5-C6-N7 -75°; C1-C2-C20-N21 51°; hydrogen bond N24-H···N19 1.87 Å", "delta_e_ev": 0.000}
{"conformer": "2", "shape": "C1-C2-C4-C5 162°; C2-C4-C5-C6 72°; C4-C5-C6-N7 -84°; C1-C2-C20-N21 -13°; hydrogen bond N24-H···N7 1.89 Å", "delta_e_ev": 0.054}
{"conformer": "3", "shape": "C1-C2-C4-C5 -179°; C2-C4-C5-C6 -152°; C4-C5-C6-N7 -69°; C1-C2-C20-N21 -96°", "delta_e_ev": 0.095}
{"conformer": "4", "shape": "C1-C2-C4-C5 176°; C2-C4-C5-C6 -176°; C4-C5-C6-N7 45°; C1-C2-C20-N21 -56°", "delta_e_ev": 0.242}

### CC(C)(CC[C@H]1C[C@@H]2CCOC[C@H]2CS1)c1nnn[nH]1

{"conformer": "1", "shape": "C1-C2-C4-C5 59°; C2-C4-C5-C6 167°; C4-C5-C6-C7 55°; C1-C2-C16-N17 -174°; C5 on C6 axial; C9 on C8 equatorial; C12 on C13 equatorial; C7 on C8 equatorial; C14 on C13 equatorial", "delta_e_ev": 0.000}
{"conformer": "2", "shape": "C1-C2-C4-C5 -171°; C2-C4-C5-C6 -69°; C4-C5-C6-C7 174°; C1-C2-C16-N17 90°", "delta_e_ev": 0.031}
{"conformer": "3", "shape": "C1-C2-C4-C5 -66°; C2-C4-C5-C6 167°; C4-C5-C6-C7 55°; C1-C2-C16-N17 -61°; C5 on C6 axial; C9 on C8 equatorial; C12 on C13 equatorial; C7 on C8 equatorial; C14 on C13 equatorial", "delta_e_ev": 0.048}
{"conformer": "4", "shape": "C1-C2-C4-C5 60°; C2-C4-C5-C6 76°; C4-C5-C6-C7 59°; C1-C2-C16-N17 176°", "delta_e_ev": 0.158}
{"conformer": "5", "shape": "C1-C2-C4-C5 -61°; C2-C4-C5-C6 -178°; C4-C5-C6-C7 171°; C1-C2-C16-N17 126°", "delta_e_ev": 0.222}